Reaction energies, calculated (isolated molecules, 298.15 K, ±4 kJ/mol):

reaction	type	reaction enthalpy (kJ/mol)	ΔG (kJ/mol)
C=Cc1cccc(NC(=O)CN)c1 + C (methane) -> C=Cc1cccc(NC(C)=O)c1 + CN (methylamine)	exchange of groups with methane	30	18
C=Cc1cccc(NC(=O)CN)c1 + O[N+](=O)[O-] (nitric acid) -> C=Cc1ccc([N+](=O)[O-])c(NC(=O)CN)c1 + O (water)	nitration of the aromatic ring with nitric acid	-124	-117
C=Cc1cccc(NC(=O)CNC(C)=O)c1 + ClCl (chlorine) -> C=Cc1cc(NC(=O)CNC(C)=O)ccc1Cl + Cl (hydrogen chloride)	chlorination of the aromatic ring	-121	-117
C=Cc1cccc(NC(=O)CNC(C)=O)c1 + C (methane) -> C=Cc1cccc(NC=O)c1 + CCNC(C)=O	exchange of groups with methane	45	31
C=Cc1cccc(NC(=O)COC)c1 + Cl (hydrogen chloride) -> COCC(=O)Nc1cccc(C(C)Cl)c1	addition of hydrogen chloride to the C=C bond	-59	-13
C=Cc1cccc(NC(=O)COC)c1 + Cl (hydrogen chloride) -> COCC(=O)Nc1cccc(CCCl)c1	addition of hydrogen chloride to the C=C bond	-54	-10